Bonds broken and formed (computed, gas phase, 298.15 K, bond dissociation enthalpies in kJ/mol, from a machine-learned potential, ±2 kJ/mol)

COc1ccc2cc(SC)oc2c1 + chlorine, ClCl → CSc1cc2ccc(OCCl)cc2o1 + hydrogen chloride, Cl
Broken: C-H in COc1ccc2cc(SC)oc2c1 410.8, Cl-Cl in chlorine, ClCl 242.0
Formed: C-Cl in CSc1cc2ccc(OCCl)cc2o1 347.5, H-Cl in hydrogen chloride, Cl 431.1
ΔH = 652.8 - 778.6 = -125.8 kJ/mol

C=CC(Br)N=C=O + methane, C → bromomethane, CBr + C=CCN=C=O
Broken: Br-C in C=CC(Br)N=C=O 209.4, C-H in methane, C 438.0
Formed: Br-C in bromomethane, CBr 293.5, C-H in C=CCN=C=O 331.9
ΔH = 647.4 - 625.4 = 22.0 kJ/mol

NCc1cnc(O)cn1 + methane, C → CCc1cnc(O)cn1 + ammonia, N
Broken: C-N in NCc1cnc(O)cn1 309.3, C-H in methane, C 438.0
Formed: C-C in CCc1cnc(O)cn1 328.8, N-H in ammonia, N 448.6
ΔH = 747.3 - 777.4 = -30.1 kJ/mol

CN=CCCO + chlorine, ClCl → CN=CC(Cl)CO + hydrogen chloride, Cl
Broken: C-H in CN=CCCO 373.6, Cl-Cl in chlorine, ClCl 242.0
Formed: C-Cl in CN=CC(Cl)CO 300.5, H-Cl in hydrogen chloride, Cl 431.1
ΔH = 615.6 - 731.6 = -116.0 kJ/mol